Effects of one substituent, calculated (gas phase, 298.15 K, ±2 kJ/mol)

**Bond dissociation enthalpy**

{"substituent": "acetamido", "molecule": "CC(=O)NCCC(C)S", "product": "[CH2]C(S)CCNC(C)=O + [H]", "bond_dissociation_enthalpy_kj_per_mol": 420.5}
{"substituent": "methylthio", "molecule": "CSCCC(C)S", "product": "[CH2]C(S)CCSC + [H]", "bond_dissociation_enthalpy_kj_per_mol": 420.6}
{"substituent": "dimethylamino", "molecule": "CC(S)CCN(C)C", "product": "[CH2]C(S)CCN(C)C + [H]", "bond_dissociation_enthalpy_kj_per_mol": 420.6}
{"substituent": "isopropyl", "molecule": "CC(C)CCC(C)S", "product": "[CH2]C(S)CCC(C)C + [H]", "bond_dissociation_enthalpy_kj_per_mol": 420.6}
{"substituent": "methyl", "molecule": "CCCC(C)S", "product": "[CH2]C(S)CCC + [H]", "bond_dissociation_enthalpy_kj_per_mol": 420.7}
{"substituent": "H", "molecule": "CCC(C)S", "product": "[CH2]C(S)CC + [H]", "bond_dissociation_enthalpy_kj_per_mol": 421.1}
{"substituent": "ethyl", "molecule": "CCCCC(C)S", "product": "[CH2]C(S)CCCC + [H]", "bond_dissociation_enthalpy_kj_per_mol": 421.1}
{"substituent": "benzyl", "molecule": "CC(S)CCCc1ccccc1", "product": "[CH2]C(S)CCCc1ccccc1 + [H]", "bond_dissociation_enthalpy_kj_per_mol": 421.1}
{"substituent": "tert-butyl", "molecule": "CC(S)CCC(C)(C)C", "product": "[CH2]C(S)CCC(C)(C)C + [H]", "bond_dissociation_enthalpy_kj_per_mol": 421.2}
{"substituent": "phenyl", "molecule": "CC(S)CCc1ccccc1", "product": "[CH2]C(S)CCc1ccccc1 + [H]", "bond_dissociation_enthalpy_kj_per_mol": 421.3}
{"substituent": "mercapto", "molecule": "CC(S)CCS", "product": "[CH2]C(S)CCS + [H]", "bond_dissociation_enthalpy_kj_per_mol": 421.7}
{"substituent": "fluoro", "molecule": "CC(S)CCF", "product": "[CH2]C(S)CCF + [H]", "bond_dissociation_enthalpy_kj_per_mol": 421.8}
{"substituent": "chloro", "molecule": "CC(S)CCCl", "product": "[CH2]C(S)CCCl + [H]", "bond_dissociation_enthalpy_kj_per_mol": 421.8}
{"substituent": "cyclopropyl", "molecule": "CC(S)CCC1CC1", "product": "[CH2]C(S)CCC1CC1 + [H]", "bond_dissociation_enthalpy_kj_per_mol": 421.9}
{"substituent": "bromo", "molecule": "CC(S)CCBr", "product": "[CH2]C(S)CCBr + [H]", "bond_dissociation_enthalpy_kj_per_mol": 421.9}
{"substituent": "hydroxy", "molecule": "CC(S)CCO", "product": "[CH2]C(S)CCO + [H]", "bond_dissociation_enthalpy_kj_per_mol": 421.9}
{"substituent": "trifluoromethyl", "molecule": "CC(S)CCC(F)(F)F", "product": "[CH2]C(S)CCC(F)(F)F + [H]", "bond_dissociation_enthalpy_kj_per_mol": 422.1}
{"substituent": "formyl", "molecule": "CC(S)CCC=O", "product": "[CH2]C(S)CCC=O + [H]", "bond_dissociation_enthalpy_kj_per_mol": 422.2}
{"substituent": "acetyl", "molecule": "CC(=O)CCC(C)S", "product": "[CH2]C(S)CCC(C)=O + [H]", "bond_dissociation_enthalpy_kj_per_mol": 422.3}
{"substituent": "amino", "molecule": "CC(S)CCN", "product": "[CH2]C(S)CCN + [H]", "bond_dissociation_enthalpy_kj_per_mol": 422.7}
{"substituent": "aminomethyl", "molecule": "CC(S)CCCN", "product": "[CH2]C(S)CCCN + [H]", "bond_dissociation_enthalpy_kj_per_mol": 423.2}
{"substituent": "hydroxymethyl", "molecule": "CC(S)CCCO", "product": "[CH2]C(S)CCCO + [H]", "bond_dissociation_enthalpy_kj_per_mol": 423.2}
{"substituent": "vinyl", "molecule": "C=CCCC(C)S", "product": "[CH2]C(S)CCC=C + [H]", "bond_dissociation_enthalpy_kj_per_mol": 423.4}
{"substituent": "carbamoyl", "molecule": "CC(S)CCC(N)=O", "product": "[CH2]C(S)CCC(N)=O + [H]", "bond_dissociation_enthalpy_kj_per_mol": 423.6}
{"substituent": "methoxycarbonyl", "molecule": "COC(=O)CCC(C)S", "product": "[CH2]C(S)CCC(=O)OC + [H]", "bond_dissociation_enthalpy_kj_per_mol": 424.0}
{"substituent": "ethynyl", "molecule": "C#CCCC(C)S", "product": "C#CCCC([CH2])S + [H]", "bond_dissociation_enthalpy_kj_per_mol": 424.2}
{"substituent": "methylsulfonyl", "molecule": "CC(S)CCS(C)(=O)=O", "product": "[CH2]C(S)CCS(C)(=O)=O + [H]", "bond_dissociation_enthalpy_kj_per_mol": 424.6}
{"substituent": "cyano", "molecule": "CC(S)CCC#N", "product": "[CH2]C(S)CCC#N + [H]", "bond_dissociation_enthalpy_kj_per_mol": 424.7}
{"substituent": "nitro", "molecule": "CC(S)CC[N+](=O)[O-]", "product": "[CH2]C(S)CC[N+](=O)[O-] + [H]", "bond_dissociation_enthalpy_kj_per_mol": 424.9}
{"substituent": "methoxy", "molecule": "COCCC(C)S", "product": "[CH2]C(S)CCOC + [H]", "bond_dissociation_enthalpy_kj_per_mol": 425.4}
{"substituent": "acetoxy", "molecule": "CC(=O)OCCC(C)S", "product": "[CH2]C(S)CCOC(C)=O + [H]", "bond_dissociation_enthalpy_kj_per_mol": 426.8}
{"substituent": "carboxy", "molecule": "CC(S)CCC(=O)O", "product": "[CH2]C(S)CCC(=O)O + [H]", "bond_dissociation_enthalpy_kj_per_mol": 429.0}

**Proton affinity**

{"substituent": "cyanomethyl", "molecule": "N#CCNC(C(N)=O)C(=O)O", "product": "N#CC[NH2+]C(C(N)=O)C(=O)O", "proton_affinity_kj_per_mol": 878.1}
{"substituent": "phenoxy", "molecule": "NC(=O)C(NOc1ccccc1)C(=O)O", "product": "NC(=O)C([NH2+]Oc1ccccc1)C(=O)O", "proton_affinity_kj_per_mol": 889.1}
{"substituent": "H", "molecule": "NC(=O)C(N)C(=O)O", "product": "NC(=O)C([NH3+])C(=O)O", "proton_affinity_kj_per_mol": 897.0}
{"substituent": "2-thienyl", "molecule": "NC(=O)C(Nc1cccs1)C(=O)O", "product": "NC(=O)C([NH2+]c1cccs1)C(=O)O", "proton_affinity_kj_per_mol": 899.5}
{"substituent": "dimethylphosphino", "molecule": "CP(C)NC(C(N)=O)C(=O)O", "product": "CP(C)[NH2+]C(C(N)=O)C(=O)O", "proton_affinity_kj_per_mol": 925.2}
{"substituent": "cyclopropyl", "molecule": "NC(=O)C(NC1CC1)C(=O)O", "product": "NC(=O)C([NH2+]C1CC1)C(=O)O", "proton_affinity_kj_per_mol": 928.5}
{"substituent": "tert-butyl", "molecule": "CC(C)(C)NC(C(N)=O)C(=O)O", "product": "CC(C)(C)[NH2+]C(C(N)=O)C(=O)O", "proton_affinity_kj_per_mol": 949.7}

{"substituent": "difluoromethyl", "molecule": "O=C(O)C(Cc1ccc(Cl)cc1)C(F)F", "product": "OC(=[OH+])C(Cc1ccc(Cl)cc1)C(F)F", "proton_affinity_kj_per_mol": 798.7}
{"substituent": "H", "molecule": "O=C(O)CCc1ccc(Cl)cc1", "product": "OC(=[OH+])CCc1ccc(Cl)cc1", "proton_affinity_kj_per_mol": 827.9}
{"substituent": "methylthio", "molecule": "CSC(Cc1ccc(Cl)cc1)C(=O)O", "product": "CSC(Cc1ccc(Cl)cc1)C(O)=[OH+]", "proton_affinity_kj_per_mol": 835.8}
{"substituent": "vinyl", "molecule": "C=CC(Cc1ccc(Cl)cc1)C(=O)O", "product": "C=CC(Cc1ccc(Cl)cc1)C(O)=[OH+]", "proton_affinity_kj_per_mol": 836.2}
{"substituent": "dihydroxyboryl", "molecule": "O=C(O)C(Cc1ccc(Cl)cc1)B(O)O", "product": "OB(O)C(Cc1ccc(Cl)cc1)C(O)=[OH+]", "proton_affinity_kj_per_mol": 844.0}
{"substituent": "amino", "molecule": "NC(Cc1ccc(Cl)cc1)C(=O)O", "product": "NC(Cc1ccc(Cl)cc1)C(O)=[OH+]", "proton_affinity_kj_per_mol": 855.5}